Geometry, calculated (isolated molecules, Å, at the energy minimum)

21
C10H10O
H 0.0608 -0.3514 -3.2728
H 0.0608 -1.9453 -1.3733
H -2.9425 -0.2032 2.3805
C -1.9393 -0.1542 1.9824
H -1.0064 0.6552 -2.2749
C -0.9029 0.3311 2.7766
C 0.6268 -0.0137 0.9955
C 1.6160 -0.3071 -0.9875
C 1.2030 0.8963 -1.8576
H 1.2121 0.7860 2.9015
C 0.1849 -0.8871 -1.1473
H 0.9669 1.7527 -1.2292
O 1.8535 -0.0129 0.3947
H -2.4901 -0.9569 0.0601
H 2.4510 -0.8944 -1.3566
C -0.0616 0.1169 -2.2983
C -0.3941 -0.5021 0.1838
C -1.6869 -0.5766 0.6772
C 0.4022 0.4107 2.2939
H 1.8979 1.2019 -2.6352
H -1.1122 0.6540 3.7866

Structure: c1ccc2c(c1)O[C@@H]1CC[C@H]21

24
C10H11NO2
C -0.2058 1.9696 0.5984
C 0.7061 -1.3932 -0.9026
H -0.9556 -1.8068 1.2248
C 2.2143 0.2415 -1.7530
C -1.5665 1.5789 1.1522
H -2.3931 -0.0519 2.3141
H 0.4569 2.2270 1.4301
C -1.4663 0.2099 1.8043
H 2.3075 -1.8659 -2.2287
C 0.0010 -0.4587 -0.1361
H 3.0548 0.5180 -2.3724
H -1.9082 2.3316 1.8623
H -0.6761 0.2267 2.5599
H -2.0392 -1.0057 0.1271
O -0.9025 -3.0491 -0.9154
C -1.1591 -0.8463 0.7525
C 1.5339 1.1994 -1.0181
O 1.1812 -3.6461 -0.9466
N 0.2959 -2.8025 -0.9148
C 1.8038 -1.0812 -1.6865
H 1.8496 2.2339 -1.0642
C 0.4474 0.8692 -0.2058
H -0.2796 2.8622 -0.0245
H -2.3006 1.5394 0.3432

Structure: O=[N+]([O-])c1cccc2c1CCCC2

17
C4H10N2O
C -0.9299 -0.5684 0.6941
H -0.0096 2.0261 0.7130
H -0.5560 -0.3582 1.7062
H 2.0388 -0.7228 -0.7858
H -2.1813 1.1809 0.6296
C -1.4005 0.7188 0.0271
H 0.4417 -3.0266 -0.0088
H -1.8308 0.4774 -0.9464
H -1.7442 -1.2874 0.7708
H 1.6460 -0.0294 0.8000
C 1.2534 -0.2424 -0.2043
N -0.3271 1.6816 -0.1854
O 0.5965 -2.3086 0.6091
H 0.4699 0.8222 -1.8927
C 0.7896 1.0462 -0.8735
N 0.1241 -1.1586 -0.1200
H 1.6195 1.7490 -0.9330

Structure: ON1CCNCC1

17
C6H9BrS
H -2.0102 0.4295 -3.1524
H 0.0628 0.3218 2.2273
H 0.4229 1.7330 1.2431
C -0.8754 0.6390 -1.0998
H -1.8449 0.9572 0.7785
H 1.0074 -3.6893 0.2219
H 1.7889 0.4260 -0.2872
H -0.0818 0.0477 -1.5437
C 0.2426 0.6592 1.2063
H 2.3340 0.1640 1.3512
C 1.3382 -1.4628 0.4923
S -2.4374 0.2557 -1.8973
C -1.0109 0.3718 0.3885
C 1.5053 -0.0208 0.6676
C 1.1545 -2.6457 0.3478
Br -0.3229 2.4979 -1.4315
H -1.2728 -0.6844 0.4876

Structure: C#CCCC[C@@H](S)Br

35
C13H12N8O2
C -0.4646 0.9744 -1.0768
H 4.8348 2.1870 3.9555
N -4.5493 -0.4727 -1.8753
H -5.2212 -1.4936 -3.5036
N -0.2098 -0.9632 0.2933
C -0.5615 -0.4148 -0.8683
C 2.5381 0.1701 3.1777
N 3.1256 0.4169 1.9552
N -3.3457 -0.3979 -1.3634
C 0.3825 1.1882 1.1600
H -0.5903 -1.1535 -2.8610
H -1.0282 3.2640 -3.1859
H 0.0543 2.8413 -0.1627
H -0.1157 -1.7365 2.7291
H -1.3431 -3.1177 -0.6433
H 0.7541 1.7810 1.9814
C 0.2794 -0.1934 1.2708
H 0.2384 -3.0157 -1.4043
N -4.4358 -1.2649 -2.9192
N -3.2174 -1.7289 -3.1409
O -1.2197 1.0439 -3.3559
H 4.7817 1.6607 1.4795
N 1.4985 -0.7339 3.3927
C -2.5468 -1.1625 -2.1454
C 0.5819 -0.9285 2.5257
C -0.8243 -2.8430 -1.5577
O -0.7522 2.9591 -2.3130
C 3.1838 0.8638 4.1692
C -1.0833 -1.3809 -1.9166
H -1.1772 -3.4731 -2.3719
N 4.1658 1.5762 3.5257
C -0.8548 1.6125 -2.3566
C -0.0020 1.7721 -0.0305
H 3.0274 0.9040 5.2306
C 4.0966 1.2594 2.2057

Structure: C[C@@H](c1nn[nH]n1)c1nc(/C=N\c2c[nH]cn2)ccc1C(=O)O

22
C10H8F3N
H 0.2110 1.8556 -1.1321
F 3.6471 -1.9205 0.4467
C 0.3198 0.8479 -0.7545
H -2.9389 2.0555 1.8829
C 0.5956 -1.7589 0.1755
C 1.6438 -1.1420 -0.5016
C 2.9292 -1.8918 -0.6861
C -0.7326 0.2428 -0.0764
C -1.9982 1.5591 1.6553
F 3.7034 -1.3453 -1.6264
H 0.7017 -2.7757 0.5256
C -2.0192 0.9802 0.2333
H -1.8363 0.7562 2.3712
N -2.4666 2.9199 -1.4741
H -1.1885 2.2793 1.7533
F 2.7124 -3.1657 -1.0349
H -2.8490 0.2760 0.1510
C 1.5092 0.1582 -0.9667
C -2.2760 2.0525 -0.7336
C -0.5858 -1.0657 0.3849
H -1.4039 -1.5471 0.9052
H 2.3219 0.6296 -1.4985

Structure: C[C@@H](C#N)c1ccc(C(F)(F)F)cc1